Conformers (calculated, gas phase, atoms numbered as in the SMILES, hydrogens last, from a machine-learned potential, ±0.4 kJ/mol)

C=CCC(=C)/C=C/F

{"conformer": "1", "shape": "C1-C2-C3-C4 131°; C2-C3-C4-C5 109°; C3-C4-C6-C7 -1°", "delta_e_kj_per_mol": 0.00}
{"conformer": "2", "shape": "C1-C2-C3-C4 116°; C2-C3-C4-C5 -9°; C3-C4-C6-C7 1°", "delta_e_kj_per_mol": 0.31}
{"conformer": "3", "shape": "C1-C2-C3-C4 -7°; C2-C3-C4-C5 105°; C3-C4-C6-C7 3°", "delta_e_kj_per_mol": 0.85}
{"conformer": "4", "shape": "C1-C2-C3-C4 123°; C2-C3-C4-C5 -104°; C3-C4-C6-C7 4°", "delta_e_kj_per_mol": 2.62}

C=CCC(=C)/C=C\F

{"conformer": "1", "shape": "C1-C2-C3-C4 117°; C2-C3-C4-C5 -8°; C3-C4-C6-C7 4°", "delta_e_kj_per_mol": 0.00}
{"conformer": "2", "shape": "C1-C2-C3-C4 119°; C2-C3-C4-C5 -108°; C3-C4-C6-C7 7°", "delta_e_kj_per_mol": 0.48}
{"conformer": "3", "shape": "C1-C2-C3-C4 12°; C2-C3-C4-C5 -106°; C3-C4-C6-C7 4°", "delta_e_kj_per_mol": 0.61}
{"conformer": "4", "shape": "C1-C2-C3-C4 124°; C2-C3-C4-C5 105°; C3-C4-C6-C7 -13°", "delta_e_kj_per_mol": 0.79}
{"conformer": "5", "shape": "C1-C2-C3-C4 119°; C2-C3-C4-C5 115°; C3-C4-C6-C7 -169°", "delta_e_kj_per_mol": 3.34}